Geometry, computed (isolated molecules, Å, at the energy minimum):

16
C4H7N3S2
N -0.6574 1.4659 -0.3544
C 0.8081 0.1029 0.2110
C 3.3181 0.8365 0.8351
N -0.3042 -0.6624 -0.0093
H 3.3857 1.3332 -0.1279
S -2.8621 -0.0493 -0.7918
H -2.1592 -2.2954 -1.2668
N 0.6544 1.3995 0.0180
H 2.9077 1.5199 1.5724
H -2.6464 -2.1035 0.4314
H 4.3020 0.4976 1.1490
H -1.0781 2.3498 -0.5724
C -2.8779 -1.8391 -0.5947
S 2.2983 -0.6407 0.7117
C -1.2017 0.2374 -0.3630
H -3.8872 -2.1522 -0.8484
SMILES: CSc1n[nH]c(SC)n1

31
C9H20Si2
C 2.4400 -1.1932 1.3418
C 0.2272 1.5264 0.6702
H 0.9203 -3.6432 -0.1082
C 0.6426 -2.7079 -0.5973
Si 0.7196 -1.2829 0.6113
C -0.8338 1.7483 -1.9560
C -0.6940 0.3700 -1.3673
H 1.3565 0.5274 -0.8316
H -0.7634 1.4624 1.1278
H 0.9517 1.4818 1.4866
C -0.3639 2.8557 -1.3737
H -2.8881 0.5430 0.3551
H 1.3329 -2.5520 -1.4284
H -0.4972 3.8073 -1.8745
C 0.3607 2.8600 -0.0596
H -0.4217 -0.3188 -2.1758
H -1.3615 1.8322 -2.8997
Si -2.4260 -0.1793 -0.8476
H -0.4710 -0.7064 2.7105
H -1.5239 -1.6562 1.6610
H 1.4181 3.0823 -0.2357
H 3.1927 -1.0525 0.5645
H 2.5330 -0.3683 2.0500
H -2.4845 -1.6314 -0.5727
H -0.2360 -2.4455 2.5639
C -0.4977 -1.5422 2.0092
H -0.0172 3.6728 0.5649
H 2.6811 -2.1137 1.8760
H -3.3517 0.1129 -1.9615
H -0.3585 -2.8344 -1.0104
C 0.4136 0.3453 -0.2928
SMILES: C[Si](C)(C)[C@@H]1CCC=C[C@@H]1[SiH3]